**Conformers, calculated (isolated molecules, atoms numbered as in the SMILES, hydrogens last, ±0.4 kJ/mol)**

O=C(N[C@@H]1CC[C@@H]2CN(C(F)(F)F)CS[C@@H]2CC1)c1ccccc1:

conformer,shape,energy above the lowest (kJ/mol)
1,O1-C2-N3-C4 1°; C2-N3-C4-C5 -77°; C8-N9-C10-F11 65°; O1-C2-C19-C20 -24°; C6 on C7 axial; C10 on N9 equatorial; C17 on C16 equatorial,0.00
2,O1-C2-N3-C4 0°; C2-N3-C4-C5 -163°; C8-N9-C10-F11 -176°; O1-C2-C19-C20 -24°; C6 on C7 axial; C10 on N9 equatorial; C17 on C16 equatorial,2.03
3,O1-C2-N3-C4 -2°; C2-N3-C4-C5 -156°; C8-N9-C10-F11 57°; O1-C2-C19-C20 22°; C6 on C7 equatorial; C10 on N9 equatorial; C17 on C16 axial,2.65
4,O1-C2-N3-C4 4°; C2-N3-C4-C5 -77°; C8-N9-C10-F11 55°; O1-C2-C19-C20 156°; C6 on C7 equatorial; C10 on N9 equatorial; C17 on C16 axial,3.82
5,O1-C2-N3-C4 -6°; C2-N3-C4-C5 -77°; C8-N9-C10-F11 -56°; O1-C2-C19-C20 22°; C6 on C7 axial; C10 on N9 equatorial; C17 on C16 equatorial,5.58

O=C(N[C@@H]1CC[C@@H]2CN(C(F)(F)F)CS[C@H]2CC1)c1ccccc1:

conformer,shape,energy above the lowest (kJ/mol)
1,O1-C2-N3-C4 1°; C2-N3-C4-C5 -81°; C8-N9-C10-F11 56°; O1-C2-C19-C20 -26°; C6 on C7 equatorial; C10 on N9 equatorial; C17 on C16 equatorial,0.00
2,O1-C2-N3-C4 -4°; C2-N3-C4-C5 62°; C8-N9-C10-F11 177°; O1-C2-C19-C20 -153°; C6 on C7 equatorial; C10 on N9 equatorial; C17 on C16 equatorial,2.67
3,O1-C2-N3-C4 -1°; C2-N3-C4-C5 60°; C8-N9-C10-F11 56°; O1-C2-C19-C20 154°; C6 on C7 equatorial; C10 on N9 equatorial; C17 on C16 equatorial,2.95
4,O1-C2-N3-C4 -2°; C2-N3-C4-C5 63°; C8-N9-C10-F11 -64°; O1-C2-C19-C20 -156°; C6 on C7 equatorial; C10 on N9 equatorial; C17 on C16 equatorial,5.43
5,O1-C2-N3-C4 3°; C2-N3-C4-C5 -151°; C8-N9-C10-F11 -178°; O1-C2-C19-C20 27°; C6 on C7 equatorial; C10 on N9 axial; C17 on C16 equatorial,14.00

O=C(N[C@@H]1CC[C@H]2CN(C(F)(F)F)CS[C@@H]2CC1)c1ccccc1:

conformer,shape,energy above the lowest (kJ/mol)
1,O1-C2-N3-C4 4°; C2-N3-C4-C5 -157°; C8-N9-C10-F11 64°; O1-C2-C19-C20 -23°; C6 on C7 equatorial; C10 on N9 equatorial; C17 on C16 equatorial,0.00
2,O1-C2-N3-C4 0°; C2-N3-C4-C5 -157°; C8-N9-C10-F11 -56°; O1-C2-C19-C20 -160°; C6 on C7 equatorial; C10 on N9 equatorial; C17 on C16 equatorial,0.60
3,O1-C2-N3-C4 -5°; C2-N3-C4-C5 -77°; C8-N9-C10-F11 64°; O1-C2-C19-C20 24°; C6 on C7 equatorial; C10 on N9 equatorial; C17 on C16 equatorial,1.28
4,O1-C2-N3-C4 -1°; C2-N3-C4-C5 68°; C8-N9-C10-F11 -56°; O1-C2-C19-C20 25°; C6 on C7 equatorial; C10 on N9 equatorial; C17 on C16 equatorial,8.54
5,O1-C2-N3-C4 0°; C2-N3-C4-C5 -81°; C8-N9-C10-F11 171°; O1-C2-C19-C20 -24°,13.46